# Reaction energies, calculated (gas phase, 298.15 K, machine-learned potential, ±0.7 kcal/mol)

| reaction | ΔH (kcal/mol) |
| --- | --- |
| FC(F)(F)c1cnc(Br)cn1 + Cl = FC(F)(F)c1cnc(Cl)cn1 + Br | 0.6 |
| c1ccc2c(c1)COC1CCCCC21 + ClCl = Clc1cccc2c1COC1CCCCC21 + Cl | -30.3 |
| c1ccc2c(c1)COC1CCCCC21 + ClCl = Clc1cccc2c1C1CCCCC1OC2 + Cl | -30.1 |
| C#Cc1cnc(C(C)=O)nc1 + ClCl = C#Cc1cnc(C(=O)CCl)nc1 + Cl | -24.2 |
| C#Cc1cnc(C(C)=O)nc1 + C#N = C#Cc1cnc(C(C)(O)C#N)nc1 | -14.0 |
| NC(=O)C1CCN(N)C(=O)C1 + ClCl = NC(=O)C1CCN(N)C(=O)C1Cl + Cl | -26.2 |
| NC(=O)C1CCN(N)C(=O)C1 + O = N + NN1CCC(C(=O)O)CC1=O | 1.3 |
| NC1(F)CCCCCC1 + ClCl = NC1(F)CCCCC(Cl)C1 + Cl | -30.2 |
| NC1(F)CCCCCC1 + ClCl = NC1(F)CCCC(Cl)CC1 + Cl | -32.0 |
| C=COC(S)C=Cc1ccco1 + O = OCCOC(S)C=Cc1ccco1 | -7.7 |
| C=COC(S)C=Cc1ccco1 + [H][H] = CCOC(S)C=Cc1ccco1 | -30.3 |